Relaxed molecules, calculated positions (Å). Atoms in no particular order

atom x y z
H1 -2.113 -1.493 -1.036
H2 1.433 -0.551 -0.859
C3 -1.078 -1.255 -0.803
H4 0.714 -2.373 -0.286
C5 -0.354 -2.350 -0.075
H6 -0.497 -2.239 0.998
C7 0.704 0.265 -0.880
S8 0.845 0.977 0.756
O9 2.186 1.459 0.894
O10 0.325 0.013 1.685
H11 0.113 3.073 -0.014
H12 -1.248 1.993 0.440
C13 -0.258 2.351 0.707
N14 -0.658 -0.112 -1.173
F15 -0.900 -3.557 -0.479
H16 -0.253 2.773 1.709
H17 1.039 1.024 -1.582

Bonds of each atom but hydrogen, with their lengths:
C3: H1 1.087, C5 1.501, N14 1.273
C5: C3 1.501, H4 1.089, H6 1.088, F15 1.385
C7: H2 1.094, S8 1.790, N14 1.443, H17 1.087
S8: C7 1.790, O9 1.432, O10 1.436, C13 1.763
O9: S8 1.432
O10: S8 1.436
C13: S8 1.763, H11 1.086, H12 1.086, H16 1.087
N14: C3 1.273, C7 1.443
F15: C5 1.385

Double bonds: C3=N14, S8=O9, S8=O10

SMILES: CS(=O)(=O)C/N=C\CF

Atoms in the order of the SMILES: C13, S8, O9, O10, C7, N14, C3, C5, F15

atom x y z
H1 0.888 3.248 -2.289
C2 1.003 -0.261 -2.037
C3 -1.977 -0.326 2.032
H4 -0.570 -2.302 -0.353
C5 0.288 -0.474 0.367
C6 -3.204 -0.231 2.895
H7 -1.089 1.481 2.769
H8 0.283 -1.033 -2.309
H9 0.886 1.358 1.317
C10 2.507 0.419 -0.230
H11 2.788 -1.996 -1.205
N12 1.991 -1.927 -0.585
C13 0.392 1.100 -2.197
H14 -3.988 0.329 2.386
H15 1.857 -0.343 -2.712
C16 -0.693 -1.466 0.320
H17 -2.986 0.280 3.831
C18 -1.808 -1.389 1.142
C19 -0.989 0.653 2.079
H20 -3.598 -1.218 3.126
C21 1.205 2.254 -2.575
H22 2.306 -2.167 0.347
H23 2.268 2.118 -2.729
N24 3.359 1.158 0.031
H25 -2.558 -2.167 1.097
C26 0.131 0.585 1.256
O27 0.365 1.603 -3.533
H28 -0.521 1.283 -1.640
C29 1.460 -0.566 -0.599

Bonds of each atom but hydrogen, with their lengths:
C2: H8 1.090, C13 1.500, H15 1.092, C29 1.539
C3: C6 1.503, C18 1.397, C19 1.392
C5: C16 1.396, C26 1.392, C29 1.522
C6: C3 1.503, H14 1.090, H17 1.088, H20 1.088
C10: N24 1.158, C29 1.484
N12: H11 1.012, H22 1.013, C29 1.461
C13: C2 1.500, C21 1.461, O27 1.428, H28 1.085
C16: H4 1.080, C5 1.396, C18 1.387
C18: C3 1.397, C16 1.387, H25 1.082
C19: C3 1.392, H7 1.082, C26 1.392
C21: H1 1.082, C13 1.461, H23 1.083, O27 1.431
N24: C10 1.158
C26: C5 1.392, H9 1.082, C19 1.392
O27: C13 1.428, C21 1.431
C29: C2 1.539, C5 1.522, C10 1.484, N12 1.461

Triple bond: C10#N24
Aromatic bonds: C3:C18, C3:C19, C5:C16, C5:C26, C16:C18, C19:C26

SMILES: Cc1ccc([C@](N)(C#N)C[C@H]2CO2)cc1

Atoms in the order of the SMILES: C6, C3, C18, C16, C5, C29, N12, C10, N24, C2, C13, C21, O27, C26, C19

atom x y z
H1 2.435 -0.246 2.891
C2 -2.629 -1.028 -2.161
N3 2.138 0.861 1.094
C4 1.044 0.232 0.922
C5 2.900 0.534 2.279
H6 0.547 1.241 -0.931
H7 3.023 1.433 2.881
H8 3.897 0.208 1.982
O9 -3.219 0.005 -1.378
H10 0.692 -0.523 1.636
C11 -0.949 -0.170 -0.443
H12 -1.495 0.846 -2.288
H13 -2.598 -2.001 -1.687
H14 -2.887 -1.016 -3.213
C15 0.199 0.488 -0.235
H16 -1.292 -0.915 0.267
C17 -1.804 0.053 -1.616

Bonds of each atom but hydrogen, with their lengths:
C2: O9 1.424, H13 1.083, H14 1.083, C17 1.465
N3: C4 1.274, C5 1.446
C4: N3 1.274, H10 1.097, C15 1.455
C5: H1 1.095, N3 1.446, H7 1.089, H8 1.090
O9: C2 1.424, C17 1.436
C11: C15 1.339, H16 1.085, C17 1.469
C15: C4 1.455, H6 1.083, C11 1.339
C17: C2 1.465, O9 1.436, C11 1.469, H12 1.084

Double bonds: N3=C4, C11=C15

SMILES: C/N=C/C=C/[C@H]1CO1

Atoms in the order of the SMILES: C5, N3, C4, C15, C11, C17, C2, O9